Computed bond strengths of CC(=O)ON1CCOC(C(N)=O)C1 (isolated molecules, 298.15 K, some bonds left out, from a machine-learned potential, ±0.02 eV)

bond,radicals formed,bond dissociation enthalpy (eV)
N-H,CC(=O)ON1CCOC(C([NH])=O)C1 + [H] (hydrogen atom),5.049
C-N,CC(=O)ON1CCOC([C]=O)C1 + [NH2] (amino radical),4.473
C-H,[CH2]C(=O)ON1CCOC(C(N)=O)C1 + [H] (hydrogen atom),4.271
C-H,CC(=O)ON1C[CH]OC(C(N)=O)C1 + [H] (hydrogen atom),4.264
C-H,CC(=O)ON1[CH]COC(C(N)=O)C1 + [H] (hydrogen atom),4.214
C-H,CC(=O)ON1[CH]C(C(N)=O)OCC1 + [H] (hydrogen atom),4.186
C-C,[CH3] (methyl radical) + NC(=O)C1CN(O[C]=O)CCO1,4.010
C-C,CC(=O)ON1C[CH]OCC1 + N[C]=O,3.770
C-O,C[C]=O (acetyl radical) + NC(=O)C1CN([O])CCO1,2.935
N-O,CC([O])=O + NC(=O)C1C[N]CCO1,2.372